Computed bond lengths and angles (isolated molecules, atoms numbered as in the SMILES, hydrogens last)

C=Cc1ccccc1[N+](=O)[O-]

{"bond": "C1=C2", "length_angstrom": 1.335}
{"bond": "C2-C3", "length_angstrom": 1.472}
{"bond": "C3:C4", "length_angstrom": 1.400}
{"bond": "C4:C5", "length_angstrom": 1.386}
{"bond": "C5:C6", "length_angstrom": 1.391}
{"bond": "C6:C7", "length_angstrom": 1.385}
{"bond": "C7:C8", "length_angstrom": 1.388}
{"bond": "C8-N9", "length_angstrom": 1.468}
{"bond": "N9=O10", "length_angstrom": 1.223}
{"bond": "N9-O11", "length_angstrom": 1.223}
{"bond": "C8:C3", "length_angstrom": 1.398}

{"angle": "C1-C2-C3", "value_degrees": 123.4}
{"angle": "C2-C3-C4", "value_degrees": 120.0}
{"angle": "C2-C3-C8", "value_degrees": 123.9}
{"angle": "C4-C3-C8", "value_degrees": 116.0}
{"angle": "C3-C4-C5", "value_degrees": 121.9}
{"angle": "C4-C5-C6", "value_degrees": 120.4}
{"angle": "C5-C6-C7", "value_degrees": 119.4}
{"angle": "C6-C7-C8", "value_degrees": 119.3}
{"angle": "C7-C8-N9", "value_degrees": 116.1}
{"angle": "C7-C8-C3", "value_degrees": 123.1}
{"angle": "N9-C8-C3", "value_degrees": 120.8}
{"angle": "C8-N9-O10", "value_degrees": 117.9}
{"angle": "C8-N9-O11", "value_degrees": 117.3}
{"angle": "O10-N9-O11", "value_degrees": 124.8}

CC(=O)Nc1ccccc1C(=O)O

{"bond": "C1-C2", "length_angstrom": 1.510}
{"bond": "C2=O3", "length_angstrom": 1.215}
{"bond": "C2-N4", "length_angstrom": 1.375}
{"bond": "N4-C5", "length_angstrom": 1.392}
{"bond": "C5:C6", "length_angstrom": 1.401}
{"bond": "C6:C7", "length_angstrom": 1.385}
{"bond": "C7:C8", "length_angstrom": 1.392}
{"bond": "C8:C9", "length_angstrom": 1.382}
{"bond": "C9:C10", "length_angstrom": 1.400}
{"bond": "C10-C11", "length_angstrom": 1.474}
{"bond": "C11=O12", "length_angstrom": 1.217}
{"bond": "C11-O13", "length_angstrom": 1.344}
{"bond": "C10:C5", "length_angstrom": 1.415}

{"angle": "C1-C2-O3", "value_degrees": 122.3}
{"angle": "C1-C2-N4", "value_degrees": 113.0}
{"angle": "O3-C2-N4", "value_degrees": 124.7}
{"angle": "C2-N4-C5", "value_degrees": 128.6}
{"angle": "N4-C5-C6", "value_degrees": 122.1}
{"angle": "N4-C5-C10", "value_degrees": 119.2}
{"angle": "C6-C5-C10", "value_degrees": 118.7}
{"angle": "C5-C6-C7", "value_degrees": 120.2}
{"angle": "C6-C7-C8", "value_degrees": 121.3}
{"angle": "C7-C8-C9", "value_degrees": 119.0}
{"angle": "C8-C9-C10", "value_degrees": 121.1}
{"angle": "C9-C10-C11", "value_degrees": 118.9}
{"angle": "C9-C10-C5", "value_degrees": 119.7}
{"angle": "C11-C10-C5", "value_degrees": 121.5}

CC(=O)Nc1ccccc1N(C)C

{"bond": "C1-C2", "length_angstrom": 1.511}
{"bond": "C2=O3", "length_angstrom": 1.216}
{"bond": "C2-N4", "length_angstrom": 1.367}
{"bond": "N4-C5", "length_angstrom": 1.400}
{"bond": "C5:C6", "length_angstrom": 1.393}
{"bond": "C6:C7", "length_angstrom": 1.392}
{"bond": "C7:C8", "length_angstrom": 1.387}
{"bond": "C8:C9", "length_angstrom": 1.392}
{"bond": "C9:C10", "length_angstrom": 1.389}
{"bond": "C10-N11", "length_angstrom": 1.430}
{"bond": "N11-C12", "length_angstrom": 1.463}
{"bond": "N11-C13", "length_angstrom": 1.453}
{"bond": "C10:C5", "length_angstrom": 1.409}

{"angle": "C1-C2-O3", "value_degrees": 122.0}
{"angle": "C1-C2-N4", "value_degrees": 113.9}
{"angle": "O3-C2-N4", "value_degrees": 124.1}
{"angle": "C2-N4-C5", "value_degrees": 128.7}
{"angle": "N4-C5-C6", "value_degrees": 124.0}
{"angle": "N4-C5-C10", "value_degrees": 115.9}
{"angle": "C6-C5-C10", "value_degrees": 120.1}
{"angle": "C5-C6-C7", "value_degrees": 119.5}
{"angle": "C6-C7-C8", "value_degrees": 120.8}
{"angle": "C7-C8-C9", "value_degrees": 119.7}
{"angle": "C8-C9-C10", "value_degrees": 120.6}
{"angle": "C9-C10-N11", "value_degrees": 123.5}
{"angle": "C9-C10-C5", "value_degrees": 119.3}
{"angle": "N11-C10-C5", "value_degrees": 117.2}